Heart cut from gold, Au40, calculated

Root-mean-square spreads of the atoms along three axes (Å): as cut 3.5 × 2.7 × 1.5, relaxed 2.7 × 2.6 × 1.9

Energy released: 7.0 eV, error not measured